Vibrations (calculated, gas phase, harmonic):

C=C(CO/C=C/c1ccncc1)N(C)C, C12H16N2O:

Harmonic vibrations (cm^-1): 17, 26, 57, 80, 95, 123, 174, 178, 230, 249, 263, 274, 324, 343, 384, 407, 432, 458, 472, 539, 548, 638, 678, 690, 728, 750, 787, 806, 831, 852, 876, 898, 962, 969, 978, 992, 1002, 1009, 1025, 1054, 1086, 1091, 1110, 1126, 1174, 1191, 1234, 1243, 1260, 1271, 1279, 1289, 1334, 1355, 1374, 1382, 1436, 1444, 1447, 1460, 1487, 1495, 1499, 1510, 1526, 1533, 1534, 1596, 1645, 1676, 1690, 2977, 2994, 3027, 3087, 3088, 3097, 3135, 3153, 3168, 3170, 3179, 3188, 3194, 3197, 3206, 3269
Zero-point energy: 164.6 kcal/mol
Entropy at 298.15 K (vibrations below 60 cm^-1 counted as 60): 510.9 J/(mol K)
Rotational constants (GHz): 2.063, 0.195, 0.188

O=C(Nc1ccccc1)N[C@@H]1CCCCO1, C12H16N2O2:

Harmonic vibrations (cm^-1): 31, 34, 68, 86, 96, 160, 192, 226, 256, 304, 335, 352, 398, 414, 438, 492, 513, 521, 539, 595, 626, 676, 704, 710, 739, 765, 775, 828, 838, 848, 882, 884, 911, 919, 926, 983, 1002, 1004, 1018, 1040, 1051, 1062, 1066, 1079, 1111, 1127, 1172, 1180, 1200, 1221, 1234, 1280, 1295, 1308, 1322, 1346, 1349, 1360, 1372, 1392, 1398, 1404, 1428, 1467, 1482, 1484, 1493, 1500, 1512, 1537, 1600, 1653, 1655, 1772, 3032, 3040, 3042, 3046, 3057, 3089, 3094, 3102, 3120, 3166, 3185, 3194, 3209, 3253, 3538, 3630
Zero-point energy: 171.3 kcal/mol
Entropy at 298.15 K (vibrations below 60 cm^-1 counted as 60): 492.5 J/(mol K)
Rotational constants (GHz): 1.366, 0.257, 0.229

C1=NCCO1, C3H5NO:

Harmonic vibrations (cm^-1): 30, 496, 735, 833, 886, 950, 959, 978, 998, 1129, 1135, 1227, 1262, 1316, 1332, 1382, 1512, 1537, 1690, 3072, 3083, 3112, 3140, 3238
Zero-point energy: 51.5 kcal/mol
Entropy at 298.15 K (vibrations below 60 cm^-1 counted as 60): 291.2 J/(mol K)
Rotational constants (GHz): 8.552, 8.188, 4.415

CP(C)C[SiH2][SiH3], C3H13PSi2:

Harmonic vibrations (cm^-1): 22, 61, 118, 134, 172, 203, 223, 246, 267, 289, 365, 430, 504, 540, 636, 671, 692, 728, 757, 778, 807, 831, 888, 896, 932, 947, 958, 961, 969, 1063, 1109, 1316, 1331, 1413, 1465, 1467, 1476, 1480, 2221, 2225, 2234, 2242, 2249, 3011, 3021, 3023, 3074, 3109, 3111, 3124, 3125
Zero-point energy: 91.4 kcal/mol
Entropy at 298.15 K (vibrations below 60 cm^-1 counted as 60): 429.4 J/(mol K)
Rotational constants (GHz): 2.954, 0.913, 0.867

C=CCC(=O)/C=C\CCN, C8H13NO:

Harmonic vibrations (cm^-1): 30, 48, 72, 95, 118, 148, 202, 251, 272, 329, 363, 411, 461, 469, 577, 610, 740, 766, 830, 878, 901, 915, 936, 943, 958, 1012, 1017, 1025, 1036, 1091, 1128, 1141, 1178, 1241, 1252, 1283, 1320, 1343, 1350, 1387, 1404, 1442, 1452, 1472, 1487, 1503, 1670, 1681, 1699, 1746, 3008, 3036, 3044, 3070, 3087, 3122, 3138, 3144, 3164, 3181, 3238, 3496, 3572
Zero-point energy: 124.3 kcal/mol
Entropy at 298.15 K (vibrations below 60 cm^-1 counted as 60): 446.7 J/(mol K)
Rotational constants (GHz): 3.115, 0.585, 0.543